Bonds broken and formed, computed (gas phase, 298.15 K, bond dissociation enthalpies in kcal/mol, ±0.7 kcal/mol):

CC(F)Oc1cccc(C(=O)Oc2ccccc2)c1 + chlorine (ClCl) → CC(F)Oc1cccc(C(=O)Oc2ccccc2Cl)c1 + hydrogen chloride (Cl)
Broken: C-H in CC(F)Oc1cccc(C(=O)Oc2ccccc2)c1 113.8, Cl-Cl in chlorine (ClCl) 57.8
Formed: C-Cl in CC(F)Oc1cccc(C(=O)Oc2ccccc2Cl)c1 96.9, H-Cl in hydrogen chloride (Cl) 103.0
ΔH = 171.6 - 199.9 = -28.3 kcal/mol